Enthalpies of isomers (computed, gas phase, 298.15 K):

C5H10N2O3 (±0.2 kcal/mol):

| isomer | relative enthalpy (kcal/mol) |
| --- | --- |
| NCN[C@@H](C(=O)O)[C@H]1CO1 | 0.0 |
| NCN[C@@H](C(=O)O)[C@@H]1CO1 | 0.5 |

C12H12O2 (±0.6 kcal/mol):

| isomer | relative enthalpy (kcal/mol) |
| --- | --- |
| C=C(/C=C/OC(C)=O)c1ccccc1 | 0.0 |
| C=C(/C=C/C(=O)OC)c1ccccc1 | 1.0 |

C10H14O (±0.2 kcal/mol):

| isomer | relative enthalpy (kcal/mol) |
| --- | --- |
| CC#C[C@@H]1CC[C@@H]1CC(C)=O | 0.0 |
| CC#C[C@@H]1CC[C@H]1CC(C)=O | 0.1 |